Proton affinities, calculated (gas phase, 298.15 K, machine-learned potential, ±0.4 kcal/mol)

C=COCN(C)C

| ion formed | atom | proton affinity (kcal/mol) |
| --- | --- | --- |
| C=COC[NH+](C)C | N | 222.9 |

C=COCNC(C)=O

| ion formed | atom | proton affinity (kcal/mol) |
| --- | --- | --- |
| C=COCNC(C)=[OH+] | O | 211.3 |

C=COCO

| ion formed | atom | proton affinity (kcal/mol) |
| --- | --- | --- |
| C=C[OH+]CO | O | 182.5 |
| C=COC[OH2+] | O | 181.4 |

C=COCOC

| ion formed | atom | proton affinity (kcal/mol) |
| --- | --- | --- |
| C=COC[OH+]C | O | 189.2 |
| C=C[OH+]COC | O | 186.8 |

C=COCOC(F)(F)F

| ion formed | atom | proton affinity (kcal/mol) |
| --- | --- | --- |
| C=C[OH+]COC(F)(F)F | O | 175.7 |

C=COCP(C)C

| ion formed | atom | proton affinity (kcal/mol) |
| --- | --- | --- |
| C=COC[PH+](C)C | P | 224.2 |
| C=C[OH+]CP(C)C | O | 188.8 |

C=COCS

| ion formed | atom | proton affinity (kcal/mol) |
| --- | --- | --- |
| C=COC[SH2+] | S | 186.2 |
| C=C[OH+]CS | O | 181.8 |

C=COCS(C)(=O)=O

| ion formed | atom | proton affinity (kcal/mol) |
| --- | --- | --- |
| C=COCS(C)(=O)=[OH+] | O | 191.9 |
| C=C[OH+]CS(C)(=O)=O | O | 182.0 |

C=COC[N+](=O)[O-]

| ion formed | atom | proton affinity (kcal/mol) |
| --- | --- | --- |
| C=C[OH+]C[N+](=O)[O-] | O | 172.2 |

C=COC[SiH3]

| ion formed | atom | proton affinity (kcal/mol) |
| --- | --- | --- |
| C=C[OH+]C[SiH3] | O | 183.8 |

C=COC[Si](C)(C)C

| ion formed | atom | proton affinity (kcal/mol) |
| --- | --- | --- |
| C=C[OH+]C[Si](C)(C)C | O | 191.5 |

C=COCc1ccc(C#N)cc1

| ion formed | atom | proton affinity (kcal/mol) |
| --- | --- | --- |
| C=COCc1ccc(C#[NH+])cc1 | N | 195.9 |
| C=C[OH+]Cc1ccc(C#N)cc1 | O | 183.0 |